**Reaction energies (computed, isolated molecules, 298.15 K, from a machine-learned potential, ±0.6 kcal/mol)**

reaction	reaction enthalpy (kcal/mol)	Gibbs energy of reaction (kcal/mol)
CC(=O)Oc1nnsn1 + C (methane) → CC (ethane) + O=COc1nnsn1	12.2	11.6
CC(=O)Oc1nnsn1 + O (water) → CC(=O)O (acetic acid) + Oc1nnsn1	-6.5	-7.4
CC(=O)Oc1nnsn1 + ClCl (chlorine) → O=C(CCl)Oc1nnsn1 + Cl (hydrogen chloride)	-20.9	-20.0
CC(=O)Sc1cnoc1 + C (methane) → CC (ethane) + O=CSc1cnoc1	10.8	11.0
CC(=O)Sc1cnoc1 + ClCl (chlorine) → CC(=O)Sc1cnoc1Cl + Cl (hydrogen chloride)	-26.0	-25.4
CC(=O)Sc1cnoc1 + ClCl (chlorine) → CC(=O)Sc1conc1Cl + Cl (hydrogen chloride)	-26.2	-25.5
CC(=O)Sc1cnoc1 + OO (hydrogen peroxide) → CC(=O)S(=O)c1cnoc1 + O (water)	-39.4	-38.0
CC(=O)Sc1nnns1 + OO (hydrogen peroxide) → CC(=O)S(=O)c1nnns1 + O (water)	-34.0	-33.3
CC(=O)Sc1nnns1 + ClCl (chlorine) → O=C(CCl)Sc1nnns1 + Cl (hydrogen chloride)	-23.1	-22.1
CC(=O)Sc1nnns1 + C (methane) → CC (ethane) + O=CSc1nnns1	13.6	12.9
CC(=O)c1c[nH]nn1 + CO (methanol) → COC(C)(O)c1c[nH]nn1	-6.4	7.0
CC(=O)c1c[nH]nn1 + NO (hydroxylamine) → CC(=NO)c1c[nH]nn1 + O (water)	-11.4	-9.3
CC(=O)c1c[nH]nn1 + C (methane) → CC (ethane) + O=Cc1c[nH]nn1	10.7	10.3
CC(=O)c1c[nH]nn1 + ClCl (chlorine) → CC(=O)c1nn[nH]c1Cl + Cl (hydrogen chloride)	-23.1	-22.6
CC(=O)c1ccnnc1 + ClCl (chlorine) → O=C(CCl)c1ccnnc1 + Cl (hydrogen chloride)	-23.2	-22.6
CC(=O)c1ccnnc1 + CN (methylamine) → CN=C(C)c1ccnnc1 + O (water)	-1.7	-0.7
CC(=O)c1ccnnc1 + ClCl (chlorine) → CC(=O)c1cnnc(Cl)c1 + Cl (hydrogen chloride)	-28.6	-28.0
CC(=O)c1ccnnc1 + ClCl (chlorine) → CC(=O)c1ccnnc1Cl + Cl (hydrogen chloride)	-25.8	-25.0
CC(=O)c1ccnnn1 + O[N+](=O)[O-] (nitric acid) → CC(=O)c1cc([N+](=O)[O-])nnn1 + O (water)	-22.3	-20.9
CC(=O)c1ccnnn1 + CN (methylamine) → CN=C(C)c1ccnnn1 + O (water)	-3.3	-2.3
CC(=O)c1ccnnn1 + [H][H] (hydrogen) → CC(O)c1ccnnn1	-15.2	-6.1
CC(=O)c1ccnnn1 + NO (hydroxylamine) → CC(=NO)c1ccnnn1 + O (water)	-12.6	-11.1